Enthalpies of homolysis, calculated (gas phase, 298.15 K, ±0.5 kcal/mol)

**CC(=O)NCC(=O)OC(=O)CC(F)(F)F**

bond: radicals formed, enthalpy of homolysis (kcal/mol)
C-F: CC(=O)NCC(=O)OC(=O)C[C](F)F + [F], 126.5
N-H: CC(=O)[N]CC(=O)OC(=O)CC(F)(F)F + [H], 109.4
C-H: CC(=O)NCC(=O)OC(=O)[CH]C(F)(F)F + [H], 100.6
C-H: [CH2]C(=O)NCC(=O)OC(=O)CC(F)(F)F + [H], 98.4
C-N: C[C]=O + [NH]CC(=O)OC(=O)CC(F)(F)F, 98.2
C-O: CC(=O)NC[C]=O + [O]C(=O)CC(F)(F)F, 92.5
C-N: CC([NH])=O + [CH2]C(=O)OC(=O)CC(F)(F)F, 92.2
C-C: [CH2]C(=O)OC(=O)CNC(C)=O + F[C](F)F, 92.2
C-O: CC(=O)NCC([O])=O + O=[C]CC(F)(F)F, 91.2
C-C: [CH3] + O=[C]NCC(=O)OC(=O)CC(F)(F)F, 90.5
C-C: CC(=O)NCC(=O)O[C]=O + [CH2]C(F)(F)F, 89.7
C-C: [CH2]NC(C)=O + O=[C]OC(=O)CC(F)(F)F, 84.6
C-H: CC(=O)N[CH]C(=O)OC(=O)CC(F)(F)F + [H], 83.3

**CC(=O)NCC(=O)OC(=O)CC1CC1**

N-H: CC(=O)[N]CC(=O)OC(=O)CC1CC1 + [H], 109.7
C-H: CC(=O)NCC(=O)OC(=O)CC1[CH]C1 + [H], 108.7
C-H: CC(=O)NCC(=O)OC(=O)C[C]1CC1 + [H], 107.7
C-H: [CH2]C(=O)NCC(=O)OC(=O)CC1CC1 + [H], 98.4
C-N: C[C]=O + [NH]CC(=O)OC(=O)CC1CC1, 97.2
C-C: [CH2]C(=O)OC(=O)CNC(C)=O + [CH]1CC1, 94.4
C-O: CC(=O)NCC([O])=O + O=[C]CC1CC1, 91.8
C-N: CC([NH])=O + [CH2]C(=O)OC(=O)CC1CC1, 91.2
C-O: CC(=O)NC[C]=O + [O]C(=O)CC1CC1, 91.1
C-C: [CH3] + O=[C]NCC(=O)OC(=O)CC1CC1, 89.7
C-H: CC(=O)NCC(=O)OC(=O)[CH]C1CC1 + [H], 89.7
C-C: CC(=O)NCC(=O)O[C]=O + [CH2]C1CC1, 88.6
C-C: [CH2]NC(C)=O + O=[C]OC(=O)CC1CC1, 83.3
C-H: CC(=O)N[CH]C(=O)OC(=O)CC1CC1 + [H], 82.8

**CC(=O)NCC(=O)OC(=O)Cc1ccc(Cl)cc1**

C-H: CC(=O)NCC(=O)OC(=O)Cc1c[c]c(Cl)cc1 + [H], 114.9
C-H: CC(=O)NCC(=O)OC(=O)Cc1[c]cc(Cl)cc1 + [H], 113.1
N-H: CC(=O)[N]CC(=O)OC(=O)Cc1ccc(Cl)cc1 + [H], 110.5
C-C: [CH2]C(=O)OC(=O)CNC(C)=O + Clc1cc[c]cc1, 100.8
C-H: [CH2]C(=O)NCC(=O)OC(=O)Cc1ccc(Cl)cc1 + [H], 98.6
C-N: C[C]=O + [NH]CC(=O)OC(=O)Cc1ccc(Cl)cc1, 98.5
C-Cl: CC(=O)NCC(=O)OC(=O)Cc1cc[c]cc1 + [Cl], 97.2
C-O: CC(=O)NCC([O])=O + O=[C]Cc1ccc(Cl)cc1, 94.2
C-O: CC(=O)NC[C]=O + [O]C(=O)Cc1ccc(Cl)cc1, 93.6
C-N: CC([NH])=O + [CH2]C(=O)OC(=O)Cc1ccc(Cl)cc1, 93.4
C-C: [CH3] + O=[C]NCC(=O)OC(=O)Cc1ccc(Cl)cc1, 91.1
C-C: [CH2]NC(C)=O + O=[C]OC(=O)Cc1ccc(Cl)cc1, 86.4
C-H: CC(=O)NCC(=O)OC(=O)[CH]c1ccc(Cl)cc1 + [H], 86.3
C-H: CC(=O)N[CH]C(=O)OC(=O)Cc1ccc(Cl)cc1 + [H], 85.3
C-C: CC(=O)NCC(=O)O[C]=O + [CH2]c1ccc(Cl)cc1, 80.5

**CC(=O)OC(=O)CC(C)(C)C**

C-H: [CH2]C(C)(C)CC(=O)OC(C)=O + [H], 102.5
C-H: [CH2]C(=O)OC(=O)CC(C)(C)C + [H], 98.1
C-H: CC(=O)OC(=O)[CH]C(C)(C)C + [H], 93.8
C-C: [CH3] + CC(C)(C)CC(=O)O[C]=O, 90.7
C-C: CC(=O)O[C]=O + [CH2]C(C)(C)C, 90.3
C-O: C[C]=O + CC(C)(C)CC([O])=O, 89.3
C-O: CC([O])=O + CC(C)(C)C[C]=O, 89.1
C-C: C[C](C)CC(=O)OC(C)=O + [CH3], 86.8
C-C: [CH2]C(=O)OC(C)=O + C[C](C)C, 82.6

**CC(=O)OC(=O)CC(F)(F)F**

C-F: CC(=O)OC(=O)C[C](F)F + [F], 126.2
C-H: CC(=O)OC(=O)[CH]C(F)(F)F + [H], 100.3
C-H: [CH2]C(=O)OC(=O)CC(F)(F)F + [H], 99.4
C-C: [CH2]C(=O)OC(C)=O + F[C](F)F, 92.5
C-C: [CH3] + O=[C]OC(=O)CC(F)(F)F, 92.4
C-O: C[C]=O + [O]C(=O)CC(F)(F)F, 91.6
C-O: CC([O])=O + O=[C]CC(F)(F)F, 89.4
C-C: CC(=O)O[C]=O + [CH2]C(F)(F)F, 88.5

**CC(=O)OC(=O)CC1CC1**

C-H: CC(=O)OC(=O)CC1[CH]C1 + [H], 108.9
C-H: CC(=O)OC(=O)C[C]1CC1 + [H], 106.8
C-H: [CH2]C(=O)OC(=O)CC1CC1 + [H], 98.0
C-C: [CH2]C(=O)OC(C)=O + [CH]1CC1, 94.3
C-C: [CH3] + O=[C]OC(=O)CC1CC1, 90.7
C-O: C[C]=O + [O]C(=O)CC1CC1, 89.8
C-O: CC([O])=O + O=[C]CC1CC1, 89.6
C-H: CC(=O)OC(=O)[CH]C1CC1 + [H], 89.1
C-C: CC(=O)O[C]=O + [CH2]C1CC1, 87.0

**CC(=O)OC(=O)CC1CO1**

C-H: CC(=O)OC(=O)CC1[CH]O1 + [H], 105.3
C-H: CC(=O)OC(=O)C[C]1CO1 + [H], 103.6
C-H: [CH2]C(=O)OC(=O)CC1CO1 + [H], 98.6
C-H: CC(=O)OC(=O)[CH]C1CO1 + [H], 92.5
C-C: [CH3] + O=[C]OC(=O)CC1CO1, 92.0
C-C: [CH2]C(=O)OC(C)=O + [CH]1CO1, 91.8
C-O: C[C]=O + [O]C(=O)CC1CO1, 91.3
C-O: CC([O])=O + O=[C]CC1CO1, 90.5
C-C: CC(=O)O[C]=O + [CH2]C1CO1, 87.5

**CC(=O)OC(=O)CCCO**

O-H: CC(=O)OC(=O)CCC[O] + [H], 107.1
C-H: CC(=O)OC(=O)C[CH]CO + [H], 101.3
C-H: [CH2]C(=O)OC(=O)CCCO + [H], 98.6
C-O: [CH2]CCC(=O)OC(C)=O + [OH], 97.2
C-H: CC(=O)OC(=O)CC[CH]O + [H], 96.7
C-H: CC(=O)OC(=O)[CH]CCO + [H], 95.8
C-C: CC(=O)O[C]=O + [CH2]CCO, 93.0
C-C: [CH3] + O=[C]OC(=O)CCCO, 92.5
C-O: C[C]=O + [O]C(=O)CCCO, 92.0
C-O: CC([O])=O + O=[C]CCCO, 91.7
C-C: [CH2]CC(=O)OC(C)=O + [CH2]O, 89.6
C-C: [CH2]C(=O)OC(C)=O + [CH2]CO, 88.5